Heats of reaction, calculated (gas phase, 298.15 K, ±0.8 kcal/mol)

{"reaction": "CC(=O)CCc1cccc(N)c1 + O[N+](=O)[O-] (nitric acid) ⇌ CC(=O)CCc1cc(N)cc([N+](=O)[O-])c1 + O (water)", "reaction_enthalpy_kcal_per_mol": -32.1, "delta_g_kcal_per_mol": -30.5}
{"reaction": "O=C(CBr)Nc1cccc(O)c1 + O[N+](=O)[O-] (nitric acid) ⇌ O=C(CBr)Nc1cc(O)ccc1[N+](=O)[O-] + O (water)", "reaction_enthalpy_kcal_per_mol": -30.2, "delta_g_kcal_per_mol": -28.2}
{"reaction": "CC(=O)Oc1cc(C(C)(C)C)no1 + O (water) ⇌ CC(=O)O (acetic acid) + CC(C)(C)c1cc(O)on1", "reaction_enthalpy_kcal_per_mol": -2.9, "delta_g_kcal_per_mol": -4.3}
{"reaction": "CSC1CCN(C2CC2)CC1 + [H][H] (hydrogen) ⇌ CCCN1CCC(SC)CC1", "reaction_enthalpy_kcal_per_mol": -35.2, "delta_g_kcal_per_mol": -27.5}
{"reaction": "NCCC(=O)c1cccc(C(=O)O)c1 + CO (methanol) ⇌ COC(O)(CCN)c1cccc(C(=O)O)c1", "reaction_enthalpy_kcal_per_mol": -9.0, "delta_g_kcal_per_mol": 4.8}
{"reaction": "CN(C)CC(N)CN(C)C + ClCl (chlorine) ⇌ CN(C)CC(N)(Cl)CN(C)C + Cl (hydrogen chloride)", "reaction_enthalpy_kcal_per_mol": -34.4, "delta_g_kcal_per_mol": -33.6}
{"reaction": "C[Si](C)(C)C1(CCCc2cccnc2)CCCCOC1 + O[N+](=O)[O-] (nitric acid) ⇌ C[Si](C)(C)C1(CCCc2ccc([N+](=O)[O-])nc2)CCCCOC1 + O (water)", "reaction_enthalpy_kcal_per_mol": -30.4, "delta_g_kcal_per_mol": -28.9}
{"reaction": "CC(CCc1ccccc1)OC(=O)CP(C)C + ClCl (chlorine) ⇌ CC(OC(=O)CP(C)C)C(Cl)Cc1ccccc1 + Cl (hydrogen chloride)", "reaction_enthalpy_kcal_per_mol": -28.6, "delta_g_kcal_per_mol": -28.0}